Vibrations, calculated (isolated molecules, harmonic)

NNc1cccs1, C4H6N2S

Harmonic vibrations (cm^-1): 96, 216, 242, 365, 407, 511, 543, 573, 649, 682, 747, 794, 823, 858, 900, 953, 1058, 1097, 1143, 1251, 1273, 1330, 1387, 1508, 1517, 1592, 1691, 3216, 3231, 3261, 3438, 3558, 3586
Zero-point energy: 63.6 kcal/mol
Entropy at 298.15 K (vibrations below 60 cm^-1 counted as 60): 339.1 J/(mol K)
Rotational constants (GHz): 4.826, 1.762, 1.306

CNCc1cnc(Br)o1, C5H7BrN2O

Harmonic vibrations (cm^-1): 37, 86, 117, 172, 209, 276, 318, 368, 389, 478, 639, 681, 728, 803, 850, 924, 957, 973, 1001, 1131, 1144, 1157, 1178, 1186, 1240, 1291, 1351, 1372, 1460, 1474, 1497, 1504, 1528, 1542, 1644, 2990, 3053, 3077, 3102, 3130, 3274, 3535
Zero-point energy: 77.0 kcal/mol
Entropy at 298.15 K (vibrations below 60 cm^-1 counted as 60): 401.3 J/(mol K)
Rotational constants (GHz): 2.754, 0.525, 0.484